Conformers (computed, isolated molecules, atoms numbered as in the SMILES, hydrogens last, machine-learned potential, ±0.1 kcal/mol)

**O=C(C1CC1)[C@@H](c1cnnnc1)[C@H](O)[C@@]12CCS[C@@H]1CCN2**

{"conformer": "1", "shape": "O1-C2-C3-C4 -31°; O1-C2-C6-C7 -119°; C2-C6-C7-C8 48°; C2-C6-C13-O14 -62°; C6-C13-O14-H32 67°; hydrogen bond O14-H···O1 2.07 Å", "relative_energy_kcal_per_mol": 0.00}
{"conformer": "2", "shape": "O1-C2-C3-C4 32°; O1-C2-C6-C7 -110°; C2-C6-C7-C8 56°; C2-C6-C13-O14 -68°; C6-C13-O14-H32 68°; hydrogen bond O14-H···O1 2.07 Å; hydrogen bond N22-H···O14 2.18 Å", "relative_energy_kcal_per_mol": 2.08}
{"conformer": "3", "shape": "O1-C2-C3-C4 -40°; O1-C2-C6-C7 -15°; C2-C6-C7-C8 60°; C2-C6-C13-O14 -57°; C6-C13-O14-H32 -89°; hydrogen bond O14-H···N22 2.04 Å", "relative_energy_kcal_per_mol": 3.44}
{"conformer": "4", "shape": "O1-C2-C3-C4 25°; O1-C2-C6-C7 -75°; C2-C6-C7-C8 53°; C2-C6-C13-O14 -176°; C6-C13-O14-H32 71°; hydrogen bond N22-H···O1 2.16 Å", "relative_energy_kcal_per_mol": 4.59}
{"conformer": "5", "shape": "O1-C2-C3-C4 33°; O1-C2-C6-C7 -89°; C2-C6-C7-C8 66°; C2-C6-C13-O14 -148°; C6-C13-O14-H32 -63°", "relative_energy_kcal_per_mol": 5.85}

**CC#CCC(=O)/C=C/[N+](=O)[O-]**

{"conformer": "1", "shape": "C3-C4-C5-O6 132°; C4-C5-C7-C8 179°; C7-C8-N9-O10 179°", "relative_energy_kcal_per_mol": 0.00}
{"conformer": "2", "shape": "C3-C4-C5-O6 131°; C4-C5-C7-C8 177°; C7-C8-N9-O10 -2°", "relative_energy_kcal_per_mol": 0.01}
{"conformer": "3", "shape": "C3-C4-C5-O6 132°; C4-C5-C7-C8 176°; C7-C8-N9-O10 179°", "relative_energy_kcal_per_mol": 0.03}
{"conformer": "4", "shape": "C3-C4-C5-O6 120°; C4-C5-C7-C8 0°; C7-C8-N9-O10 180°", "relative_energy_kcal_per_mol": 0.43}
{"conformer": "5", "shape": "C3-C4-C5-O6 0°; C4-C5-C7-C8 -179°; C7-C8-N9-O10 179°", "relative_energy_kcal_per_mol": 1.27}

18
CC#CCC(=O)/C=C/[N+](=O)[O-] conformer 1, 0.00 kcal/mol
C -1.47 1.51 -2.76
C -0.66 1.59 -1.55
C 0.00 1.67 -0.54
C 0.82 1.71 0.67
C 1.34 0.33 1.04
O 2.50 0.14 1.32
C 0.33 -0.78 1.05
C 0.72 -2.01 1.35
N -0.25 -3.10 1.39
O 0.21 -4.20 1.66
O -1.42 -2.86 1.14
H -0.85 1.69 -3.64
H -2.27 2.24 -2.74
H -1.91 0.52 -2.86
H 1.67 2.37 0.56
H 0.22 2.07 1.51
H -0.70 -0.57 0.82
H 1.72 -2.32 1.59

18
CC#CCC(=O)/C=C/[N+](=O)[O-] conformer 2, 0.01 kcal/mol
C 2.84 1.94 0.06
C 1.63 1.49 -0.62
C 0.64 1.12 -1.20
C -0.59 0.65 -1.83
C -1.54 0.04 -0.80
O -2.71 0.35 -0.75
C -0.94 -0.96 0.13
C -1.69 -1.48 1.09
N -1.13 -2.47 2.02
O 0.02 -2.83 1.87
O -1.89 -2.86 2.89
H 3.16 1.20 0.79
H 2.65 2.88 0.59
H 3.65 2.10 -0.65
H -1.12 1.45 -2.34
H -0.36 -0.13 -2.56
H 0.10 -1.25 0.02
H -2.72 -1.25 1.29

18
CC#CCC(=O)/C=C/[N+](=O)[O-] conformer 3, 0.03 kcal/mol
C 0.22 -1.72 2.98
C -0.58 -1.21 1.87
C -1.24 -0.80 0.95
C -1.99 -0.28 -0.19
C -1.07 0.03 -1.36
O -1.31 -0.35 -2.48
C 0.14 0.85 -1.05
C 1.02 1.10 -2.01
N 2.20 1.91 -1.73
O 2.97 2.06 -2.67
O 2.35 2.37 -0.61
H 0.23 -1.01 3.81
H -0.19 -2.66 3.34
H 1.25 -1.90 2.67
H -2.74 -1.00 -0.54
H -2.50 0.64 0.08
H 0.29 1.23 -0.05
H 0.97 0.75 -3.02

18
CC#CCC(=O)/C=C/[N+](=O)[O-] conformer 4, 0.43 kcal/mol
C -0.13 0.78 3.15
C -0.67 0.76 1.79
C -1.11 0.74 0.67
C -1.63 0.68 -0.70
C -1.34 -0.65 -1.37
O -2.23 -1.37 -1.77
C 0.07 -1.08 -1.59
C 1.12 -0.34 -1.23
N 2.48 -0.81 -1.49
O 3.37 -0.06 -1.12
O 2.63 -1.88 -2.04
H -0.67 0.08 3.78
H 0.92 0.51 3.15
H -0.23 1.78 3.58
H -1.20 1.48 -1.30
H -2.71 0.80 -0.71
H 0.22 -2.03 -2.08
H 1.11 0.61 -0.71